Calculated geometry (isolated molecules, Å, at the energy minimum):

34
C11H19NOS2
H 0.9166 2.6609 2.9008
C 2.9719 0.4664 2.3711
H 3.6774 -0.2967 2.6965
S 1.7077 0.5090 3.6713
H 1.9630 -0.8315 0.9614
H -0.1696 0.1392 1.5749
C -1.7950 -2.7170 -1.4311
H -0.5600 3.0192 0.6516
C 0.5117 1.6467 2.9126
C 2.4255 0.1581 0.9786
H -3.3700 -1.2253 -1.1401
C -0.5708 1.3390 -0.7020
H -0.9574 -3.3733 -3.3249
C -0.8190 1.9583 0.6714
H 1.1100 0.3058 -1.2496
H 3.2530 0.1611 0.2643
H 1.8843 2.1912 0.7443
S -0.1900 -1.1384 -2.9046
H -3.0833 -1.6941 -2.8284
C 0.1794 1.1737 1.5157
H -0.9161 1.9594 -1.5334
H 3.4989 1.4218 2.3587
H -1.8575 1.8445 0.9719
H -2.3935 -3.6272 -1.4121
H -0.3563 1.6329 3.5713
C -0.6465 -2.8427 -2.4269
H -1.9724 0.4410 -2.6573
O -1.3144 0.1154 -0.7399
N 0.8674 1.1528 -0.7542
C -1.6099 -0.3706 -2.0217
H -1.4019 -2.5431 -0.4298
C -2.6073 -1.5042 -1.8653
C 1.4034 1.2113 0.6094
H 0.2207 -3.3435 -2.0046

Structure: C1CS[C@H](O[C@H]2C[C@@H]3CSCC[C@H]3N2)C1

24
C7H8N6O2S
C -1.3325 1.4379 -0.5270
H 2.0991 -0.5626 -0.2987
N 0.5827 0.1855 -1.5438
N -0.4710 4.2717 1.3805
H -0.6170 -1.8535 3.1629
H 0.2491 4.9405 1.1643
H -0.0448 -0.1911 -2.2423
S 0.9487 2.4372 -0.0366
H -2.1399 0.8108 -0.8724
N 0.5563 -1.2910 1.5827
N -0.9175 -2.0203 0.0265
O 1.0941 -2.1133 -2.8598
N -0.5365 -1.8322 2.1628
H -1.3793 4.7002 1.4689
O 2.3462 -2.9145 -1.1784
C -1.4008 -2.2569 1.2275
C 0.2798 -1.4302 0.2995
C 1.5197 -2.0190 -1.7425
H 2.4790 -3.6139 -1.8306
N -1.6141 2.5708 0.2113
C 1.1796 -0.9011 -0.7766
H -2.3432 -2.7207 1.4599
C -0.0221 1.1947 -0.7840
C -0.5157 3.1709 0.5458

Structure: Nc1ncc(N[C@H](C(=O)O)c2nc[nH]n2)s1

34
C13H16FNO3
C -0.9109 -2.2404 -2.4943
C -2.3876 1.6451 0.6688
C -0.1174 2.8577 1.7162
H -1.0521 0.5645 -0.5965
F -3.6995 2.9333 2.1332
C -1.3699 3.2155 2.2041
H -1.4885 3.9609 2.9762
C -1.1270 1.3014 0.1933
H 1.3401 1.2601 -0.8466
C 1.9830 0.2883 0.9433
H -0.4211 -1.9305 -4.5280
H 0.7630 3.3399 2.1213
C 1.1171 -1.4933 -0.3556
O 1.0968 -0.8511 0.8133
H 2.0863 2.3214 0.3374
C 1.3842 1.4939 0.2166
H -0.6156 -3.6469 -4.1233
N -0.2050 -3.0769 -1.6784
C 2.1714 0.4910 2.4276
H -3.2818 1.1911 0.2682
O 1.8421 -1.2343 -1.2811
H 1.2165 0.6839 2.9124
C 0.0233 1.8974 0.7146
C -0.9957 -2.6445 -3.9412
H -0.7998 -2.2762 0.1401
H 0.5111 -3.4508 0.2330
H -2.0329 -2.5840 -4.2588
H 0.4221 -3.7274 -2.1154
H 2.9254 0.0284 0.4624
O -1.4491 -1.2363 -2.0615
H 2.6206 -0.3922 2.8768
H 2.8287 1.3422 2.6030
C -2.4827 2.5947 1.6689
C 0.1050 -2.6258 -0.3499

Structure: CC(=O)NCC(=O)O[C@H](C)Cc1ccc(F)cc1